Reaction energies (computed, isolated molecules, 298.15 K, ±4 kJ/mol)

reaction	ΔH (kJ/mol)	Gibbs energy of reaction (kJ/mol)	log10 K
COc1ncccc1S(C)(=O)=O + O[N+](=O)[O-] (nitric acid) = COc1nc([N+](=O)[O-])ccc1S(C)(=O)=O + O (water)	-113.9	-108.2	19.0